# Tautomers (calculated, gas phase, 298.15 K, ±0.016 to 0.03 eV)

tautomer A                     tautomer B                     ΔH (A to B) (eV)  ΔG (A to B) (eV)
CS(=O)C(=S)CC#N                CS(=O)C(S)=CC#N                -0.243            -0.227
CC(COC(F)(F)F)OC(=O)Cc1ccccc1  CC(COC(F)(F)F)OC(O)=Cc1ccccc1  0.987             0.978
C=CCNC(=O)c1cccc(C)c1          C=CCN=C(O)c1cccc(C)c1          0.573             0.604
CCCNC(=O)C(N)C#N               CCCNC(O)C(=N)C#N               1.000             1.020
CCCNC(=O)C(N)C#N               CCCN=C(O)C(N)C#N               0.621             0.621
CCCNC(=O)C(N)C#N               CCCNC(O)=C(N)C#N               0.461             0.487